**Computed conformers (gas phase, atoms numbered as in the SMILES, hydrogens last, ±0.4 kJ/mol)**

C[C@@]1(N)CCC[C@H]([C@H](Oc2ccc(Cl)cc2)OC(F)(F)F)C1

conformer,shape,ΔE (kJ/mol)
1,C1-C2-N3-H26 58°; C6-C7-C8-O9 -177°; C7-C8-O9-C10 -45°; C8-O9-C10-C11 -45°; C7-C8-O17-C18 -148°,0.0
2,C1-C2-N3-H26 -172°; C6-C7-C8-O9 -56°; C7-C8-O9-C10 134°; C8-O9-C10-C11 -45°; C7-C8-O17-C18 -164°; C1 on C2 equatorial; N3 on C2 axial; C8 on C7 axial,1.8
3,C1-C2-N3-H26 -67°; C6-C7-C8-O9 -71°; C7-C8-O9-C10 167°; C8-O9-C10-C11 102°; C7-C8-O17-C18 -111°,1.9
4,C1-C2-N3-H26 50°; C6-C7-C8-O9 -69°; C7-C8-O9-C10 163°; C8-O9-C10-C11 -172°; C7-C8-O17-C18 -87°,2.0
5,C1-C2-N3-H26 -66°; C6-C7-C8-O9 57°; C7-C8-O9-C10 167°; C8-O9-C10-C11 109°; C7-C8-O17-C18 -124°,4.5

CC(C)n1nc2c(n1)[C@@H](Oc1ccns1)C[C@@H](C(F)(F)F)C2

conformer,shape,ΔE (kJ/mol)
1,C1-C2-N4-N5 112°; C7-C9-O10-C11 -87°; C9-O10-C11-C12 12°; C16-C17-C18-F19 59°,0.0
2,C1-C2-N4-N5 67°; C7-C9-O10-C11 58°; C9-O10-C11-C12 152°; C16-C17-C18-F19 59°,0.5
3,C1-C2-N4-N5 -69°; C7-C9-O10-C11 -88°; C9-O10-C11-C12 -179°; C16-C17-C18-F19 179°,2.8
4,C1-C2-N4-N5 -56°; C7-C9-O10-C11 -158°; C9-O10-C11-C12 -176°; C16-C17-C18-F19 -61°,3.5
5,C1-C2-N4-N5 127°; C7-C9-O10-C11 -160°; C9-O10-C11-C12 -170°; C16-C17-C18-F19 59°,3.5

N#CCCC(=C=O)c1ccc([N+](=O)[O-])cc1

conformer,shape,ΔE (kJ/mol)
1,C2-C3-C4-C5 -63°; C3-C4-C5-C6 107°; C4-C5-C8-C9 169°; C10-C11-N12-O13 0°,0.0
2,C2-C3-C4-C5 175°; C3-C4-C5-C6 108°; C4-C5-C8-C9 171°; C10-C11-N12-O13 1°,1.3
3,C2-C3-C4-C5 63°; C3-C4-C5-C6 91°; C4-C5-C8-C9 -1°; C10-C11-N12-O13 0°,6.6

C[Si](C)(C)CC(=O)O/N=C/Cc1ccccc1

conformer,shape,ΔE (kJ/mol)
1,C1-Si2-C5-C6 47°; Si2-C5-C6-O7 87°; C5-C6-O8-N9 2°; C6-O8-N9-C10 -176°; N9-C10-C11-C12 5°,0.0
2,C1-Si2-C5-C6 180°; Si2-C5-C6-O7 85°; C5-C6-O8-N9 -2°; C6-O8-N9-C10 -179°; N9-C10-C11-C12 120°,0.8
3,C1-Si2-C5-C6 -175°; Si2-C5-C6-O7 -84°; C5-C6-O8-N9 -178°; C6-O8-N9-C10 166°; N9-C10-C11-C12 111°,1.5
4,C1-Si2-C5-C6 59°; Si2-C5-C6-O7 86°; C5-C6-O8-N9 177°; C6-O8-N9-C10 -176°; N9-C10-C11-C12 116°,2.0
5,C1-Si2-C5-C6 173°; Si2-C5-C6-O7 84°; C5-C6-O8-N9 -6°; C6-O8-N9-C10 174°; N9-C10-C11-C12 115°,2.5